Calculated bonds broken and formed (gas phase, 298.15 K, bond dissociation enthalpies in kJ/mol, ±2 kJ/mol):

C#Cc1coc(C)n1 + hydrogen sulfide, S -> mercaptoacetylene, C#CS + Cc1ncco1
Broken: C-C in C#Cc1coc(C)n1 606, S-H in hydrogen sulfide, S 380
Formed: C-S in mercaptoacetylene, C#CS 450, C-H in Cc1ncco1 498
ΔH = 986 - 948 = 38 kJ/mol

CC(C)COCO + hydrogen peroxide, OO -> methanol, CO + CC(O)COCO
Broken: C-C in CC(C)COCO 374, O-O in hydrogen peroxide, OO 210
Formed: C-O in methanol, CO 384, C-O in CC(O)COCO 405
ΔH = 584 - 789 = -205 kJ/mol

CC(=N)OCCC(=O)O + chlorine, ClCl -> O=C(O)CCl + CC(=N)OCCl
Broken: C-C in CC(=N)OCCC(=O)O 359, Cl-Cl in chlorine, ClCl 242
Formed: C-Cl in O=C(O)CCl 317, C-Cl in CC(=N)OCCl 342
ΔH = 601 - 659 = -58 kJ/mol

[N-]=[N+]=CC(=O)CC(N)=O + water, O -> [N-]=[N+]=CC(=O)CC(=O)O + ammonia, N
Broken: C-N in [N-]=[N+]=CC(=O)CC(N)=O 428, O-H in water, O 496
Formed: C-O in [N-]=[N+]=CC(=O)CC(=O)O 458, N-H in ammonia, N 449
ΔH = 924 - 907 = 17 kJ/mol

N#CCC(=O)C=O + hydrogen fluoride, F -> O=CC(=O)CF + hydrogen cyanide, C#N
Broken: C-C in N#CCC(=O)C=O 456, F-H in hydrogen fluoride, F 570
Formed: C-F in O=CC(=O)CF 419, C-H in hydrogen cyanide, C#N 528
ΔH = 1026 - 947 = 79 kJ/mol